Isomers, calculated (isolated molecules, 298.15 K):

**C6H9F3 (±0.018 eV)**

{"isomer": "C=CC[C@H](C)C(F)(F)F", "enthalpy_above_the_lowest_of_these_ev": 0.000}
{"isomer": "FC(F)(F)CC1CCC1", "enthalpy_above_the_lowest_of_these_ev": 0.218}
{"isomer": "CC[C@H]1C[C@@H]1C(F)(F)F", "enthalpy_above_the_lowest_of_these_ev": 0.246}

**C9H11N5O (±0.011 eV)**

{"isomer": "O/N=C/c1ncnc2c1N[C@H]1CCN[C@@H]21", "enthalpy_above_the_lowest_of_these_ev": 0.000}
{"isomer": "O/N=C\\c1ncnc2c1N[C@H]1CCN[C@@H]21", "enthalpy_above_the_lowest_of_these_ev": 0.157}
{"isomer": "O/N=C/c1ncnc2c1N[C@H]1CCN[C@H]21", "enthalpy_above_the_lowest_of_these_ev": 0.774}
{"isomer": "O/N=C\\c1ncnc2c1N[C@H]1CCN[C@H]21", "enthalpy_above_the_lowest_of_these_ev": 0.919}

**C11H21F3N4O2 (±0.013 eV)**

{"isomer": "ON[C@H]1C[C@H](NNC(F)(F)F)[C@H]2CCCCC[C@@]12NO", "enthalpy_above_the_lowest_of_these_ev": 0.000}
{"isomer": "ON[C@H]1C[C@H](NNC(F)(F)F)[C@H]2CCCCC[C@]12NO", "enthalpy_above_the_lowest_of_these_ev": 0.026}
{"isomer": "ON[C@H]1C[C@H](NNC(F)(F)F)[C@@H]2CCCCC[C@@]21NO", "enthalpy_above_the_lowest_of_these_ev": 0.059}
{"isomer": "ON[C@H]1C[C@H](NNC(F)(F)F)[C@@H]2CCCCC[C@]21NO", "enthalpy_above_the_lowest_of_these_ev": 0.101}

**C10H18BClO6S3 (±0.013 eV)**

{"isomer": "C[C@]1(B(O)O)C[C@@H](Cl)[C@H](C(=O)OCS(C)(=O)=O)CC1(S)S", "enthalpy_above_the_lowest_of_these_ev": 0.000}
{"isomer": "C[C@]1(B(O)O)C[C@H](Cl)[C@@H](C(=O)OCS(C)(=O)=O)CC1(S)S", "enthalpy_above_the_lowest_of_these_ev": 0.020}
{"isomer": "C[C@]1(B(O)O)C[C@H](Cl)[C@H](C(=O)OCS(C)(=O)=O)CC1(S)S", "enthalpy_above_the_lowest_of_these_ev": 0.081}
{"isomer": "C[C@]1(B(O)O)C[C@@H](Cl)[C@@H](C(=O)OCS(C)(=O)=O)CC1(S)S", "enthalpy_above_the_lowest_of_these_ev": 0.155}

**C6H9NO3 (±0.009 eV)**

{"isomer": "C=C[C@H](N[C@H]1CO1)C(=O)O", "enthalpy_above_the_lowest_of_these_ev": 0.000}
{"isomer": "C=C[C@H](N[C@@H]1CO1)C(=O)O", "enthalpy_above_the_lowest_of_these_ev": 0.063}

**C14H17Cl (±0.011 eV)**

{"isomer": "C=C[C@@H]1CC[C@@H](c2ccc(Cl)cc2)CC1", "enthalpy_above_the_lowest_of_these_ev": 0.000}
{"isomer": "C=C[C@@H]1CC[C@H](c2ccc(Cl)cc2)CC1", "enthalpy_above_the_lowest_of_these_ev": 0.070}

**C8H11F3O2S (±0.01 eV)**

{"isomer": "O=C[C@H]1SCCCC[C@@H]1OC(F)(F)F", "enthalpy_above_the_lowest_of_these_ev": 0.000}
{"isomer": "O=C[C@H]1SCCCC[C@H]1OC(F)(F)F", "enthalpy_above_the_lowest_of_these_ev": 0.042}

**C8H10Br2N4O3S3 (±0.013 eV)**

{"isomer": "CO[C@]1(NC(=O)c2nnns2)C[C@](Br)(SCBr)SCO1", "enthalpy_above_the_lowest_of_these_ev": 0.000}
{"isomer": "CO[C@]1(NC(=O)c2nnns2)C[C@@](Br)(SCBr)SCO1", "enthalpy_above_the_lowest_of_these_ev": 0.016}